Reaction thermochemistry (calculated, isolated molecules, 298.15 K, from a machine-learned potential, ±0.6 kcal/mol)

reaction: type; heat of reaction (kcal/mol)
C=CC(=C)N(C)C + Cl ⇌ C=C(CCCl)N(C)C: addition of hydrogen chloride to the C=C bond; -13.5
C=CC(=C)N(C)C + [H][H] ⇌ C=CC(C)N(C)C: hydrogenation of the C=C bond; -23.1
FC(F)c1ncn[nH]1 + C ⇌ Cc1ncn[nH]1 + FCF: exchange of groups with methane; 1.2
FC(F)c1ncn[nH]1 + ClCl ⇌ FC(F)(Cl)c1ncn[nH]1 + Cl: chlorination of a saturated carbon; -26.7
CCCCCCSC + ClCl ⇌ CSCCCCCCCl + Cl: chlorination of a saturated carbon; -28.7
CCCCCCSC + OO ⇌ CCCCCCS(C)=O + O: oxidation of the sulfur atom with hydrogen peroxide; -53.0